Proton affinities of C=Cc1ccc(C=O)o1, calculated (isolated molecules, 298.15 K, from a machine-learned potential, ±0.5 kcal/mol):

ion formed: atom, proton affinity (kcal/mol)
C=Cc1ccc(C=[OH+])o1: O, 208.3